## Calculated conformers of CC(=O)OCOCOCC(=O)O (isolated molecules, atoms numbered as in the SMILES, hydrogens last, ±0.1 kcal/mol)

conformer  shape                                                                                                                       relative energy (kcal/mol)
1          C1-C2-O4-C5 -173°; C2-O4-C5-O6 70°; O4-C5-O6-C7 45°; C5-O6-C7-O8 -87°; O6-C7-O8-C9 -63°                                     0.00
2          C1-C2-O4-C5 180°; C2-O4-C5-O6 169°; O4-C5-O6-C7 75°; C5-O6-C7-O8 -82°; O6-C7-O8-C9 -74°; hydrogen bond O12-H···O8 2.08 Å    0.56
3          C1-C2-O4-C5 179°; C2-O4-C5-O6 176°; O4-C5-O6-C7 72°; C5-O6-C7-O8 68°; O6-C7-O8-C9 69°                                       1.83
4          C1-C2-O4-C5 -175°; C2-O4-C5-O6 149°; O4-C5-O6-C7 -71°; C5-O6-C7-O8 -67°; O6-C7-O8-C9 137°; hydrogen bond O12-H···O3 2.08 Å  1.84
5          C1-C2-O4-C5 175°; C2-O4-C5-O6 -93°; O4-C5-O6-C7 79°; C5-O6-C7-O8 -84°; O6-C7-O8-C9 166°                                     2.66